Electron affinities of radicals, computed (gas phase, 298.15 K, from a machine-learned potential, ±3 kJ/mol):

| radical | anion | electron affinity (kJ/mol) |
| --- | --- | --- |
| CO[C](C)C(=O)O | CO[C-](C)C(=O)O | 120 |
| [CH2]C(=O)NC1COCO1 | [CH2-]C(=O)NC1COCO1 | 179 |
| CC(=O)[N]C1COCO1 | CC(=O)[N-]C1COCO1 | 300 |
| CC([O])(O)c1ccc(C(F)(F)F)cc1 | CC([O-])(O)c1ccc(C(F)(F)F)cc1 | 294 |
| [CH2]C(=O)Nc1cnnc(F)c1OCC(C(C)(C)C#N)C(N)(O)NO | [CH2-]C(=O)Nc1cnnc(F)c1OCC(C(C)(C)C#N)C(N)(O)NO | 299 |
| CC(=O)[N]c1cnnc(F)c1OCC(C(C)(C)C#N)C(N)(O)NO | CC(=O)[N-]c1cnnc(F)c1OCC(C(C)(C)C#N)C(N)(O)NO | 387 |
| CC(=O)Nc1cnnc(F)c1OCC(C(C)(C)C#N)C([NH])(O)NO | CC(=O)Nc1cnnc(F)c1OCC(C(C)(C)C#N)C([NH-])(O)NO | 311 |
| CC(=O)Nc1cnnc(F)c1OCC(C(C)(C)C#N)C(N)([O])NO | CC(=O)Nc1cnnc(F)c1OCC(C(C)(C)C#N)C(N)([O-])NO | 399 |
| CC(=O)Nc1cnnc(F)c1OCC(C(C)(C)C#N)C(N)(O)[N]O | CC(=O)Nc1cnnc(F)c1OCC(C(C)(C)C#N)C(N)(O)[N-]O | 201 |
| [CH2]C(=O)OCC(=O)N(C)CC(F)(F)F | [CH2-]C(=O)OCC(=O)N(C)CC(F)(F)F | 225 |
| CC(=O)O[CH]C(=O)N(C)CC(F)(F)F | CC(=O)O[CH-]C(=O)N(C)CC(F)(F)F | 198 |
| O=C1OCC(c2ccncc2)[C]1OC(F)(F)F | O=C1OCC(c2ccncc2)[C-]1OC(F)(F)F | 256 |